# Calculated bond strengths of O=C(OC[N+](=O)[O-])c1cccc(Cl)c1 (gas phase, 298.15 K, from a machine-learned potential, ±0.6 kcal/mol)

bond  radicals formed                                           bond dissociation enthalpy (kcal/mol)
C-O   O=[C]c1cccc(Cl)c1 + [O]C[N+](=O)[O-]                      99.2
C-O   [O]C(=O)c1cccc(Cl)c1 + [CH2][N+](=O)[O-]                  87.6
C-C   O=[C]OC[N+](=O)[O-] + Clc1c[c]ccc1                        110.4
C-Cl  O=C(OC[N+](=O)[O-])c1c[c]ccc1 + [Cl] (chlorine atom)      96.5
C-H   O=C(O[CH][N+](=O)[O-])c1cccc(Cl)c1 + [H] (hydrogen atom)  100.1
C-H   O=C(OC[N+](=O)[O-])c1[c]ccc(Cl)c1 + [H] (hydrogen atom)   114.6
C-H   O=C(OC[N+](=O)[O-])c1c[c]cc(Cl)c1 + [H] (hydrogen atom)   113.5
C-H   O=C(OC[N+](=O)[O-])c1cc[c]c(Cl)c1 + [H] (hydrogen atom)   114.8
C-H   O=C(OC[N+](=O)[O-])c1[c]c(Cl)ccc1 + [H] (hydrogen atom)   115.6
C-N   [CH2]OC(=O)c1cccc(Cl)c1 + O=[N+][O-]                      58.2